Calculated conformers of OCc1csc(Cl)n1 (isolated molecules, atoms numbered as in the SMILES, hydrogens last, from a machine-learned potential, ±0.4 kJ/mol)

conformer: shape | relative energy (kJ/mol)
1: H9-O1-C2-C3 51°; O1-C2-C3-C4 125° | 0.00
2: H9-O1-C2-C3 180°; O1-C2-C3-C4 0° | 2.24